Isomers, calculated (gas phase, 298.15 K):

**C11H11NO3 (±3 kJ/mol)**

isomer	relative enthalpy (kJ/mol)
COc1ccc([C@H]2C(=O)N[C@H]2C=O)cc1	132.5
CC(=O)C(=O)CCC(=O)c1ccncc1	67.0
CC(=O)Oc1cc2cccc(CO)c2[nH]1	0.0
CC(=O)c1cccc(C(=O)NCC=O)c1	4.3
COc1ccc(/C=N/C(=O)CC=O)cc1	125.7

**C8H8N2S (±0.9 kJ/mol)**

isomer	relative enthalpy (kJ/mol)
N#CC[C@H]1N[C@@H]1c1cccs1	4.0
N#CC[C@H]1N[C@H]1c1cccs1	0.0

**C6H8O3S2 (±2 kJ/mol)**

isomer	relative enthalpy (kJ/mol)
C=C/C=C(\C(=O)S)S(C)(=O)=O	86.6
C=C/C=C(\S)C(=O)S(C)(=O)=O	103.4
C#CCSC(=O)CS(C)(=O)=O	154.9
C#CCC(=O)SCS(C)(=O)=O	150.2
CS(=O)(=O)OCc1cccs1	0.0